Calculated positions (Å), molecules relaxed and distorted. Atoms in the order of the SMILES, hydrogens last

## CC(=O)NC[C@H](N)Oc1ccccc1

0.354 eV higher:
C1: at (-3.564, -0.453, 2.346)
C2: at (-2.529, -0.179, 1.285)
O3: at (-2.254, -0.995, 0.420)
N4: at (-1.913, 0.985, 1.266)
C5: at (-0.796, 1.332, 0.495)
C6: at (0.495, 0.721, 1.026)
N7: at (0.854, 1.361, 2.253)
O8: at (1.540, 0.904, 0.069)
C9: at (1.620, 0.047, -0.997)
C10: at (2.722, 0.242, -1.830)
C11: at (2.908, -0.573, -2.935)
C12: at (2.000, -1.591, -3.219)
C13: at (0.906, -1.775, -2.387)
C14: at (0.700, -0.962, -1.272)
H15: at (-3.880, 0.446, 2.871)
H16: at (-4.423, -0.923, 1.877)
H17: at (-3.146, -1.156, 3.064)
H18: at (-2.014, 1.561, 2.201)
H19: at (-0.670, 2.413, 0.428)
H20: at (-1.011, 0.947, -0.497)
H21: at (0.354, -0.344, 1.215)
H22: at (1.649, 0.901, 2.674)
H23: at (1.125, 2.321, 2.070)
H24: at (3.418, 1.034, -1.592)
H25: at (3.765, -0.414, -3.574)
H26: at (2.144, -2.227, -4.081)
H27: at (0.189, -2.555, -2.598)
H28: at (-0.178, -1.120, -0.662)

Relaxed:
C1: at (-3.564, -0.453, 2.346)
C2: at (-2.529, -0.179, 1.285)
O3: at (-2.254, -0.995, 0.420)
N4: at (-1.922, 1.037, 1.350)
C5: at (-0.796, 1.332, 0.495)
C6: at (0.495, 0.721, 1.026)
N7: at (0.854, 1.361, 2.253)
O8: at (1.540, 0.904, 0.069)
C9: at (1.620, 0.047, -0.997)
C10: at (2.722, 0.242, -1.830)
C11: at (2.908, -0.573, -2.935)
C12: at (2.000, -1.591, -3.219)
C13: at (0.906, -1.775, -2.387)
C14: at (0.700, -0.962, -1.272)
H15: at (-3.880, 0.446, 2.871)
H16: at (-4.423, -0.923, 1.877)
H17: at (-3.146, -1.156, 3.064)
H18: at (-2.014, 1.561, 2.201)
H19: at (-0.670, 2.413, 0.428)
H20: at (-1.011, 0.947, -0.497)
H21: at (0.354, -0.344, 1.215)
H22: at (1.649, 0.901, 2.674)
H23: at (1.125, 2.321, 2.070)
H24: at (3.418, 1.034, -1.592)
H25: at (3.765, -0.414, -3.574)
H26: at (2.144, -2.227, -4.081)
H27: at (0.189, -2.555, -2.598)
H28: at (-0.178, -1.120, -0.662)

## CC(=O)O[C@H](C[S@](C)=O)[N+](=O)[O-]

11.904 eV higher:
C1: at (-2.987, -0.050, 1.656)
C2: at (-1.647, 0.008, 1.789)
O3: at (-0.777, -0.066, 2.756)
O4: at (-0.715, -0.134, 0.536)
C5: at (0.312, -0.391, 0.618)
C6: at (0.828, -0.376, -0.879)
S7: at (0.764, 1.206, -1.250)
C8: at (1.811, 1.410, -2.731)
O9: at (1.537, 2.316, -0.378)
N10: at (0.589, -1.766, 1.026)
O11: at (-0.374, -2.610, 1.166)
O12: at (1.779, -2.255, 1.064)
H13: at (-3.522, 0.252, 2.676)
H14: at (-3.059, 0.910, 1.145)
H15: at (-3.643, -0.648, 1.270)
H16: at (0.894, 0.232, 1.140)
H17: at (2.025, -0.522, -0.720)
H18: at (0.475, -0.953, -1.525)
H19: at (1.577, 2.338, -3.175)
H20: at (2.633, 1.134, -2.622)
H21: at (1.087, 0.557, -3.709)

Relaxed:
C1: at (-2.986, 0.181, 1.732)
C2: at (-1.516, -0.052, 1.829)
O3: at (-0.847, -0.098, 2.818)
O4: at (-0.979, -0.223, 0.573)
C5: at (0.384, -0.481, 0.552)
C6: at (0.886, -0.342, -0.864)
S7: at (0.712, 1.397, -1.356)
C8: at (1.736, 1.250, -2.823)
O9: at (1.483, 2.169, -0.355)
N10: at (0.648, -1.916, 1.002)
O11: at (-0.299, -2.659, 1.152)
O12: at (1.825, -2.198, 1.148)
H13: at (-3.392, 0.333, 2.725)
H14: at (-3.180, 1.048, 1.105)
H15: at (-3.451, -0.684, 1.264)
H16: at (0.939, 0.139, 1.253)
H17: at (1.942, -0.606, -0.900)
H18: at (0.301, -0.964, -1.544)
H19: at (1.772, 2.234, -3.281)
H20: at (2.734, 0.937, -2.522)
H21: at (1.285, 0.535, -3.510)

## C/N=C(\S)CCc1ccccc1

Relaxed:
C1: at (1.572, -4.062, 0.830)
N2: at (1.147, -2.680, 0.690)
C3: at (0.363, -2.387, -0.259)
S4: at (-0.228, -3.614, -1.416)
C5: at (-0.128, -0.980, -0.474)
C6: at (0.411, 0.015, 0.551)
C7: at (-0.116, 1.396, 0.279)
C8: at (0.570, 2.267, -0.567)
C9: at (0.068, 3.534, -0.849)
C10: at (-1.134, 3.947, -0.286)
C11: at (-1.829, 3.087, 0.558)
C12: at (-1.322, 1.822, 0.835)
H13: at (2.238, -4.150, 1.682)
H14: at (2.101, -4.401, -0.065)
H15: at (0.714, -4.721, 0.984)
H16: at (-0.969, -2.765, -2.135)
H17: at (0.152, -0.664, -1.482)
H18: at (-1.220, -0.985, -0.447)
H19: at (0.126, -0.313, 1.549)
H20: at (1.499, 0.008, 0.517)
H21: at (1.512, 1.953, -1.000)
H22: at (0.618, 4.197, -1.501)
H23: at (-1.522, 4.933, -0.497)
H24: at (-2.761, 3.403, 1.005)
H25: at (-1.864, 1.159, 1.498)

1.568 eV higher:
C1: at (1.606, -4.086, 0.881)
N2: at (1.158, -2.699, 0.707)
C3: at (0.357, -2.368, -0.270)
S4: at (-0.211, -3.544, -1.422)
C5: at (-0.115, -0.973, -0.495)
C6: at (0.439, 0.001, 0.562)
C7: at (-0.154, 1.409, 0.305)
C8: at (0.528, 2.243, -0.559)
C9: at (0.086, 3.513, -0.872)
C10: at (-1.093, 3.962, -0.228)
C11: at (-1.779, 3.042, 0.600)
C12: at (-1.353, 1.755, 0.864)
H13: at (2.183, -4.131, 1.749)
H14: at (2.078, -4.373, -0.018)
H15: at (0.754, -4.697, 0.995)
H16: at (-0.960, -2.782, -2.126)
H17: at (0.140, -0.700, -1.381)
H18: at (-1.258, -1.021, -0.480)
H19: at (0.098, -0.264, 1.556)
H20: at (1.426, 0.033, 0.523)
H21: at (1.585, 1.937, -0.978)
H22: at (0.613, 4.195, -1.563)
H23: at (-1.537, 4.955, -0.489)
H24: at (-2.795, 3.344, 0.998)
H25: at (-1.888, 1.200, 1.475)

## O=P(O)(O)/C=C/CO

0.302 eV higher:
O1: at (-2.123, -1.186, -0.802)
P2: at (-1.680, -0.521, 0.366)
O3: at (-2.455, 0.803, 0.840)
O4: at (-1.763, -1.392, 1.697)
C5: at (-0.009, 0.137, 0.316)
C6: at (0.687, -0.057, -0.766)
C7: at (2.124, 0.416, -0.951)
O8: at (2.605, 1.141, 0.138)
H9: at (-3.453, 0.652, 0.874)
H10: at (-1.795, -2.347, 1.407)
H11: at (0.378, 0.601, 1.215)
H12: at (0.260, -0.647, -1.605)
H13: at (2.789, -0.464, -1.010)
H14: at (2.217, 0.964, -1.866)
H15: at (2.174, 1.965, 0.179)

Relaxed:
O1: at (-2.138, -1.179, -0.834)
P2: at (-1.675, -0.502, 0.375)
O3: at (-2.464, 0.793, 0.834)
O4: at (-1.781, -1.415, 1.681)
C5: at (-0.019, 0.110, 0.324)
C6: at (0.717, -0.078, -0.773)
C7: at (2.128, 0.388, -0.936)
O8: at (2.628, 1.126, 0.157)
H9: at (-3.414, 0.653, 0.877)
H10: at (-1.790, -2.344, 1.435)
H11: at (0.390, 0.608, 1.194)
H12: at (0.278, -0.597, -1.619)
H13: at (2.781, -0.480, -1.041)
H14: at (2.208, 0.956, -1.870)
H15: at (2.152, 1.958, 0.199)

## [N-]=[N+]=NC(=O)CCCCl

0.268 eV higher:
N1: at (2.984, 1.638, -2.685)
N2: at (2.439, 1.496, -1.714)
N3: at (1.878, 1.425, -0.598)
C4: at (1.021, 0.291, -0.509)
O5: at (0.864, -0.493, -1.412)
C6: at (0.371, 0.209, 0.842)
C7: at (-0.648, -0.912, 0.942)
C8: at (-1.879, -0.701, 0.083)
Cl9: at (-2.708, 0.649, 0.542)
H10: at (1.170, 0.075, 1.574)
H11: at (-0.081, 1.178, 1.062)
H12: at (-0.190, -1.851, 0.628)
H13: at (-0.954, -1.023, 1.982)
H14: at (-1.622, -0.570, -0.963)
H15: at (-2.572, -1.530, 0.185)

Relaxed:
N1: at (2.984, 1.638, -2.685)
N2: at (2.439, 1.496, -1.714)
N3: at (1.878, 1.425, -0.598)
C4: at (1.021, 0.291, -0.509)
O5: at (0.864, -0.493, -1.412)
C6: at (0.371, 0.209, 0.842)
C7: at (-0.648, -0.912, 0.942)
C8: at (-1.879, -0.701, 0.083)
Cl9: at (-2.779, 0.767, 0.582)
H10: at (1.170, 0.075, 1.574)
H11: at (-0.081, 1.178, 1.062)
H12: at (-0.190, -1.851, 0.628)
H13: at (-0.954, -1.023, 1.982)
H14: at (-1.622, -0.570, -0.963)
H15: at (-2.572, -1.530, 0.185)

## C=C(CN)CO/C=C/C

1.129 eV higher:
C1: at (0.110, -2.026, 2.250)
C2: at (-0.044, -1.640, 0.966)
C3: at (-0.599, -2.486, -0.130)
N4: at (0.490, -2.662, -1.191)
C5: at (0.253, -0.203, 0.540)
O6: at (-1.054, 0.436, 0.101)
C7: at (-0.840, 1.695, -0.413)
C8: at (0.290, 2.476, -0.475)
C9: at (0.176, 3.852, -1.040)
H10: at (0.535, -1.337, 3.021)
H11: at (-0.153, -3.035, 2.462)
H12: at (-1.389, -2.108, -0.546)
H13: at (-0.860, -3.491, 0.255)
H14: at (1.213, -3.175, -0.834)
H15: at (0.169, -3.175, -1.918)
H16: at (0.604, 0.387, 1.410)
H17: at (0.992, -0.158, -0.252)
H18: at (-1.828, 2.052, -0.781)
H19: at (1.206, 2.115, -0.082)
H20: at (-0.767, 4.099, -1.354)
H21: at (0.858, 3.880, -1.872)
H22: at (0.499, 4.489, -0.195)

Relaxed:
C1: at (0.110, -2.010, 2.219)
C2: at (-0.073, -1.591, 0.967)
C3: at (-0.568, -2.504, -0.118)
N4: at (0.466, -2.655, -1.145)
C5: at (0.245, -0.187, 0.559)
O6: at (-0.952, 0.405, 0.070)
C7: at (-0.831, 1.671, -0.404)
C8: at (0.266, 2.430, -0.455)
C9: at (0.236, 3.819, -1.014)
H10: at (0.463, -1.340, 2.991)
H11: at (-0.092, -3.035, 2.500)
H12: at (-1.435, -2.045, -0.592)
H13: at (-0.890, -3.449, 0.330)
H14: at (1.226, -3.220, -0.789)
H15: at (0.094, -3.133, -1.954)
H16: at (0.622, 0.387, 1.410)
H17: at (0.994, -0.188, -0.236)
H18: at (-1.786, 2.033, -0.760)
H19: at (1.214, 2.055, -0.093)
H20: at (-0.770, 4.093, -1.326)
H21: at (0.892, 3.913, -1.880)
H22: at (0.569, 4.551, -0.277)

## COC(=O)[C@](N)(O)CBr

8.518 eV higher:
C1: at (-2.245, -1.752, 0.388)
O2: at (-0.882, -1.044, -0.104)
C3: at (-0.784, 0.140, 0.123)
O4: at (-1.404, 1.072, 0.343)
C5: at (0.786, 0.599, -0.022)
N6: at (1.498, 0.583, 1.283)
O7: at (0.578, 2.012, -0.739)
C8: at (1.159, -0.363, -0.923)
Br9: at (3.080, 0.286, -1.486)
H10: at (-2.294, -2.580, 0.200)
H11: at (-2.926, -0.855, -0.314)
H12: at (-2.554, -1.244, 1.293)
H13: at (2.383, 0.803, 1.111)
H14: at (0.941, 1.265, 1.736)
H15: at (-0.114, 2.522, -0.229)
H16: at (0.864, -0.106, -2.084)
H17: at (1.388, -1.102, -0.614)

Relaxed:
C1: at (-2.254, -1.494, 0.361)
O2: at (-0.922, -1.070, 0.029)
C3: at (-0.713, 0.235, 0.143)
O4: at (-1.554, 1.041, 0.457)
C5: at (0.740, 0.660, -0.114)
N6: at (1.380, 0.586, 1.177)
O7: at (0.706, 1.943, -0.694)
C8: at (1.419, -0.277, -1.094)
Br9: at (3.272, 0.224, -1.384)
H10: at (-2.252, -2.569, 0.233)
H11: at (-2.973, -1.024, -0.304)
H12: at (-2.482, -1.225, 1.388)
H13: at (2.358, 0.832, 1.077)
H14: at (0.954, 1.254, 1.807)
H15: at (-0.048, 2.401, -0.304)
H16: at (0.937, -0.227, -2.063)
H17: at (1.430, -1.290, -0.712)